**Acidities of CC(=N)OCC(=O)O (computed, gas phase, 298.15 K, from a machine-learned potential, ±1.9 kJ/mol)**

ion formed,atom,deprotonation enthalpy (kJ/mol)
CC(=N)OCC(=O)[O-],O,1416
CC(=N)O[CH-]C(=O)O,C,1515